## Effects of one substituent (calculated, isolated molecules, 298.15 K, from a machine-learned potential, ±0.5 kcal/mol)

### Bond dissociation enthalpy

| substituent | molecule | product | bond dissociation enthalpy (kcal/mol) |
| --- | --- | --- | --- |
| methylsulfinyl | CS(=O)NC(=S)NBr | CS(=O)[N]C(=S)NBr + [H] | 90.2 |
| cyclopropyl | S=C(NBr)NC1CC1 | S=C([N]C1CC1)NBr + [H] | 95.6 |
| chloromethyl | S=C(NBr)NCCl | S=C([N]CCl)NBr + [H] | 97.9 |
| H | NC(=S)NBr | [NH]C(=S)NBr + [H] | 99.8 |
| ethyl | CCNC(=S)NBr | CC[N]C(=S)NBr + [H] | 100.0 |
| 2-oxopropyl | CC(=O)CNC(=S)NBr | CC(=O)C[N]C(=S)NBr + [H] | 100.6 |

| substituent | molecule | product | bond dissociation enthalpy (kcal/mol) |
| --- | --- | --- | --- |
| cyclopropyl | NC(c1ccccc1)C1CC1 | NC(c1c[c]ccc1)C1CC1 + [H] | 112.3 |
| methyl | CC(N)c1ccccc1 | CC(N)c1c[c]ccc1 + [H] | 112.3 |
| amino | NC(N)c1ccccc1 | NC(N)c1c[c]ccc1 + [H] | 112.3 |
| fluoromethyl | NC(CF)c1ccccc1 | NC(CF)c1c[c]ccc1 + [H] | 112.5 |
| mercapto | NC(S)c1ccccc1 | NC(S)c1c[c]ccc1 + [H] | 112.7 |
| carboxy | NC(C(=O)O)c1ccccc1 | NC(C(=O)O)c1c[c]ccc1 + [H] | 112.7 |
| nitro | NC(c1ccccc1)[N+](=O)[O-] | NC(c1c[c]ccc1)[N+](=O)[O-] + [H] | 113.0 |

### Exchange of bromine for amino with N

| substituent | molecule | product | reaction enthalpy (kcal/mol) |
| --- | --- | --- | --- |
| trifluoromethoxy | C=CCCCC(Br)OC(F)(F)F | C=CCCCC(N)OC(F)(F)F + Br | -4.4 |
| bromo | C=CCCCC(Br)Br | C=CCCCC(N)Br + Br | -3.7 |
| methylsulfonyl | C=CCCCC(Br)S(C)(=O)=O | C=CCCCC(N)S(C)(=O)=O + Br | -0.2 |
| methoxy | C=CCCCC(Br)OC | C=CCCCC(N)OC + Br | 3.5 |
| aminomethyl | C=CCCCC(Br)CN | C=CCCCC(N)CN + Br | 6.1 |
| H | C=CCCCCBr | C=CCCCCN + Br | 6.4 |